**Bond dissociation enthalpy by substituent (calculated, gas phase, 298.15 K, ±0.5 kcal/mol)**

substituent: molecule, product, bond dissociation enthalpy (kcal/mol)
vinyl: C=CCCCC=C, C=C[CH]CCC=C + [H], 85.9
amino: C=CCCCN, C=CCC[CH]N + [H], 92.0
2-hydroxyethyl: C=CCCCCCO, C=CCC[CH]CCO + [H], 98.5
H: C=CCCC, [CH2]CCC=C + [H], 101.5
trifluoromethyl: C=CCCCC(F)(F)F, C=CCC[CH]C(F)(F)F + [H], 102.0

H: CC#CCC, CC#C[CH]C + [H], 88.4
methyl: CC#CCCC, CC#C[CH]CC + [H], 88.9
4-cyanophenyl: CC#CCCc1ccc(C#N)cc1, CC#C[CH]Cc1ccc(C#N)cc1 + [H], 89.1
amino: CC#CCCN, CC#C[CH]CN + [H], 89.6
cyano: CC#CCCC#N, CC#C[CH]CC#N + [H], 89.9

benzyl: O=C(NCCl)OCCc1ccccc1, O=C([N]CCl)OCCc1ccccc1 + [H], 110.1
aminomethyl: NCCOC(=O)NCCl, NCCOC(=O)[N]CCl + [H], 110.2
ethynyl: C#CCOC(=O)NCCl, C#CCOC(=O)[N]CCl + [H], 110.7
acetoxy: CC(=O)OCOC(=O)NCCl, CC(=O)OCOC(=O)[N]CCl + [H], 110.9
fluoro: O=C(NCCl)OCF, O=C([N]CCl)OCF + [H], 111.5